Computed acidities (isolated molecules, 298.15 K, from a machine-learned potential, ±0.019 eV)

CC(C)C1CC1N:

ion formed: atom | deprotonation enthalpy (eV)
- CC(C)C1CC1[NH-]: N | 16.989

CC(C)C1CC1O:

- CC(C)C1CC1[O-]: O | 16.054

CC1CC1B(O)O:

- CC1CC1B([O-])O: O | 15.529

CC1CC1CCO:

- CC1CC1CC[O-]: O | 16.322